Computed conformers (isolated molecules, atoms numbered as in the SMILES, hydrogens last, ±0.4 kJ/mol)

**CS(=O)(=O)c1ccc(C(=O)O)cc1**

{"conformer": "1", "shape": "C1-S2-C5-C6 91°; C7-C8-C9-O10 -180°; C8-C9-O11-H19 180°", "delta_e_kj_per_mol": 0.0}
{"conformer": "2", "shape": "C1-S2-C5-C6 94°; C7-C8-C9-O10 -155°; C8-C9-O11-H19 8°", "delta_e_kj_per_mol": 26.9}
{"conformer": "3", "shape": "C1-S2-C5-C6 93°; C7-C8-C9-O10 158°; C8-C9-O11-H19 -7°", "delta_e_kj_per_mol": 27.7}

**C=C(O)CC(C)(C)C**

{"conformer": "1", "shape": "C1-C2-O3-H11 0°; C1-C2-C4-C5 102°; C2-C4-C5-C6 -60°", "delta_e_kj_per_mol": 0.0}
{"conformer": "2", "shape": "C1-C2-O3-H11 179°; C1-C2-C4-C5 101°; C2-C4-C5-C6 -62°", "delta_e_kj_per_mol": 5.2}
{"conformer": "3", "shape": "C1-C2-O3-H11 0°; C1-C2-C4-C5 0°; C2-C4-C5-C6 62°", "delta_e_kj_per_mol": 11.4}
{"conformer": "4", "shape": "C1-C2-O3-H11 -180°; C1-C2-C4-C5 0°; C2-C4-C5-C6 62°", "delta_e_kj_per_mol": 17.6}

**COc1nccc(Oc2ccccc2)n1**

{"conformer": "1", "shape": "C1-O2-C3-N4 -1°; C6-C7-O8-C9 -177°; C7-O8-C9-C10 -115°", "delta_e_kj_per_mol": 0.0}
{"conformer": "2", "shape": "C1-O2-C3-N4 0°; C6-C7-O8-C9 179°; C7-O8-C9-C10 86°", "delta_e_kj_per_mol": 0.0}
{"conformer": "3", "shape": "C1-O2-C3-N4 180°; C6-C7-O8-C9 -177°; C7-O8-C9-C10 -108°", "delta_e_kj_per_mol": 1.1}
{"conformer": "4", "shape": "C1-O2-C3-N4 179°; C6-C7-O8-C9 176°; C7-O8-C9-C10 -69°", "delta_e_kj_per_mol": 1.3}
{"conformer": "5", "shape": "C1-O2-C3-N4 0°; C6-C7-O8-C9 8°; C7-O8-C9-C10 73°", "delta_e_kj_per_mol": 6.8}

**CNc1sc([N+](=O)[O-])cc1NN**

{"conformer": "1", "shape": "C1-N2-C3-S4 12°; S4-C5-N6-O7 0°; C9-C10-N11-N12 -132°; C10-N11-N12-H19 79°", "delta_e_kj_per_mol": 0.0}
{"conformer": "2", "shape": "C1-N2-C3-S4 6°; S4-C5-N6-O7 0°; C9-C10-N11-N12 13°; C10-N11-N12-H19 -82°", "delta_e_kj_per_mol": 5.4}
{"conformer": "3", "shape": "C1-N2-C3-S4 -93°; S4-C5-N6-O7 1°; C9-C10-N11-N12 -31°; C10-N11-N12-H19 151°", "delta_e_kj_per_mol": 8.3}
{"conformer": "4", "shape": "C1-N2-C3-S4 116°; S4-C5-N6-O7 -180°; C9-C10-N11-N12 122°; C10-N11-N12-H19 82°", "delta_e_kj_per_mol": 13.6}

**Oc1cc2snnc2c(CCC[C@@H]2CC[C@@H]3CCCC[C@H]3C2)n1**

{"conformer": "1", "shape": "H24-O1-C2-C3 -179°; C8-C9-C10-C11 64°; C9-C10-C11-C12 64°; C10-C11-C12-C13 -75°; C11-C12-C13-C14 -59°; C12 on C13 axial; C17 on C16 equatorial; C20 on C21 equatorial; C15 on C16 equatorial; C22 on C21 equatorial", "delta_e_kj_per_mol": 0.0}
{"conformer": "2", "shape": "H24-O1-C2-C3 -180°; C8-C9-C10-C11 -71°; C9-C10-C11-C12 -63°; C10-C11-C12-C13 179°; C11-C12-C13-C14 -72°", "delta_e_kj_per_mol": 17.5}
{"conformer": "3", "shape": "H24-O1-C2-C3 180°; C8-C9-C10-C11 70°; C9-C10-C11-C12 58°; C10-C11-C12-C13 -180°; C11-C12-C13-C14 -73°", "delta_e_kj_per_mol": 18.4}
{"conformer": "4", "shape": "H24-O1-C2-C3 -180°; C8-C9-C10-C11 94°; C9-C10-C11-C12 178°; C10-C11-C12-C13 -58°; C11-C12-C13-C14 -59°", "delta_e_kj_per_mol": 19.1}
{"conformer": "5", "shape": "H24-O1-C2-C3 0°; C8-C9-C10-C11 85°; C9-C10-C11-C12 -179°; C10-C11-C12-C13 97°; C11-C12-C13-C14 -59°; C12 on C13 axial; C17 on C16 equatorial; C20 on C21 equatorial; C15 on C16 equatorial; C22 on C21 equatorial", "delta_e_kj_per_mol": 23.1}

**Oc1cc2snnc2c(CCC[C@@H]2CC[C@H]3CCCC[C@H]3C2)n1**

{"conformer": "1", "shape": "H24-O1-C2-C3 -180°; C8-C9-C10-C11 -75°; C9-C10-C11-C12 -62°; C10-C11-C12-C13 -179°; C11-C12-C13-C14 -164°", "delta_e_kj_per_mol": 0.0}
{"conformer": "2", "shape": "H24-O1-C2-C3 180°; C8-C9-C10-C11 84°; C9-C10-C11-C12 178°; C10-C11-C12-C13 -59°; C11-C12-C13-C14 -55°", "delta_e_kj_per_mol": 1.0}
{"conformer": "3", "shape": "H24-O1-C2-C3 180°; C8-C9-C10-C11 73°; C9-C10-C11-C12 58°; C10-C11-C12-C13 177°; C11-C12-C13-C14 -68°", "delta_e_kj_per_mol": 1.4}
{"conformer": "4", "shape": "H24-O1-C2-C3 -180°; C8-C9-C10-C11 102°; C9-C10-C11-C12 -63°; C10-C11-C12-C13 -175°; C11-C12-C13-C14 -62°", "delta_e_kj_per_mol": 2.6}
{"conformer": "5", "shape": "H24-O1-C2-C3 -180°; C8-C9-C10-C11 74°; C9-C10-C11-C12 58°; C10-C11-C12-C13 56°; C11-C12-C13-C14 179°", "delta_e_kj_per_mol": 5.3}